Geometry and vibrations, computed (gas phase, Å, at the energy minimum)

**O=C(c1nnn[nH]1)[C@H](S)CO, C4H6N4O2S**

17
C4H6N4O2S
O 0.41 -0.14 -2.36
C 0.14 0.02 -1.19
C 1.16 -0.45 -0.20
N 1.07 -0.61 1.10
N 2.26 -1.11 1.50
N 3.05 -1.26 0.49
N 2.37 -0.86 -0.58
C -1.13 0.68 -0.73
S -0.70 2.40 -0.30
C -1.93 -0.02 0.38
O -1.52 0.24 1.69
H 2.76 -0.88 -1.51
H -1.75 0.73 -1.62
H -0.67 2.16 1.02
H -2.96 0.34 0.31
H -1.93 -1.10 0.17
H -0.63 -0.15 1.81

Vibrational wavenumbers, cm⁻¹: 49, 67, 136, 160, 198, 212, 236, 254, 303, 359, 507, 539, 617, 654, 685, 705, 744, 766, 794, 908, 959, 1006, 1020, 1068, 1075, 1093, 1131, 1179, 1237, 1256, 1276, 1320, 1375, 1402, 1471, 1486, 1502, 1567, 1736, 2678, 3009, 3092, 3114, 3632, 3647
Zero-point energy: 312 kJ/mol
Entropy at 298.15 K (vibrations below 60 cm^-1 counted as 60): 420.6 J/(mol K)
Rotational constants (GHz): 1.511, 0.743, 0.619

**NCCC(=O)C[C@H](O)c1ccc(C(F)(F)F)cc1, C12H14F3NO2**

32
C12H14F3NO2
N -3.10 -3.84 -3.13
C -1.72 -3.55 -2.74
C -1.69 -2.28 -1.92
C -0.34 -1.95 -1.35
O 0.64 -2.64 -1.57
C -0.25 -0.72 -0.48
C 1.18 -0.37 -0.07
O 1.75 -1.43 0.68
C 1.19 0.87 0.77
C 1.14 2.12 0.16
C 1.07 3.29 0.92
C 1.07 3.20 2.31
C 0.94 4.44 3.13
F 1.49 5.50 2.53
F -0.35 4.76 3.35
F 1.52 4.32 4.33
C 1.13 1.96 2.93
C 1.19 0.80 2.16
H -3.15 -4.73 -3.60
H -3.43 -3.15 -3.79
H -1.03 -3.46 -3.58
H -1.36 -4.38 -2.13
H -2.03 -1.42 -2.51
H -2.40 -2.35 -1.09
H -0.71 0.12 -1.01
H -0.85 -0.89 0.41
H 1.77 -0.19 -0.97
H 1.77 -2.19 0.08
H 1.16 2.19 -0.92
H 1.04 4.25 0.44
H 1.13 1.90 4.01
H 1.25 -0.17 2.64

Vibrational wavenumbers, cm⁻¹: 8, 23, 30, 39, 49, 80, 94, 108, 145, 158, 201, 236, 249, 263, 301, 341, 391, 404, 405, 411, 455, 463, 515, 546, 569, 585, 612, 629, 645, 703, 750, 756, 776, 836, 850, 852, 865, 886, 919, 977, 990, 992, 999, 1037, 1068, 1090, 1097, 1114, 1121, 1137, 1165, 1175, 1201, 1205, 1222, 1235, 1253, 1280, 1328, 1336, 1340, 1350, 1359, 1373, 1394, 1434, 1441, 1444, 1456, 1464, 1523, 1562, 1631, 1664, 1670, 1753, 3009, 3017, 3024, 3035, 3067, 3081, 3100, 3171, 3204, 3210, 3221, 3504, 3591, 3772
Zero-point energy: 658 kJ/mol
Entropy at 298.15 K (vibrations below 60 cm^-1 counted as 60): 574.0 J/(mol K)
Rotational constants (GHz): 1.142, 0.127, 0.122

**O=C(O)[C@H]1CCNCCc2c[nH]cc21, C10H14N2O2**

28
C10H14N2O2
O -3.08 0.27 1.50
C -2.52 -0.58 0.86
O -2.94 -1.87 0.85
C -1.29 -0.37 0.01
C -1.49 0.87 -0.87
C -0.45 1.05 -1.97
N 0.88 1.44 -1.52
C 1.92 0.43 -1.64
C 1.69 -0.88 -0.86
C 1.25 -0.60 0.54
C 2.03 -0.45 1.65
N 1.22 -0.08 2.69
C -0.07 0.01 2.26
C -0.09 -0.31 0.92
H -3.71 -1.90 1.43
H -1.19 -1.24 -0.63
H -1.51 1.76 -0.23
H -2.47 0.81 -1.34
H -0.83 1.82 -2.65
H -0.38 0.13 -2.56
H 0.84 1.77 -0.57
H 2.06 0.20 -2.70
H 2.85 0.88 -1.29
H 0.94 -1.48 -1.37
H 2.62 -1.46 -0.87
H 3.09 -0.58 1.79
H 1.52 0.08 3.64
H -0.87 0.28 2.93

Vibrational wavenumbers, cm⁻¹: 31, 69, 114, 134, 156, 191, 219, 255, 275, 334, 384, 410, 429, 471, 482, 533, 587, 634, 642, 661, 692, 712, 720, 757, 794, 807, 834, 877, 908, 920, 946, 978, 1017, 1059, 1068, 1087, 1105, 1128, 1150, 1176, 1191, 1210, 1229, 1269, 1287, 1295, 1314, 1322, 1353, 1364, 1378, 1386, 1403, 1408, 1441, 1481, 1485, 1486, 1493, 1516, 1518, 1564, 1618, 1808, 3013, 3030, 3031, 3036, 3049, 3058, 3074, 3085, 3090, 3260, 3268, 3536, 3695, 3763
Zero-point energy: 625 kJ/mol
Entropy at 298.15 K (vibrations below 60 cm^-1 counted as 60): 455.9 J/(mol K)
Rotational constants (GHz): 0.938, 0.634, 0.455

**CCOc1nncc(C#C[Si](C)(C)C)n1, C10H15N3OSi**

30
C10H15N3OSi
C -4.91 -1.55 3.45
C -4.02 -2.24 2.45
O -3.05 -1.26 2.03
C -2.15 -1.66 1.14
N -2.19 -2.91 0.69
N -1.27 -3.28 -0.21
C -0.38 -2.39 -0.60
C -0.38 -1.08 -0.10
C 0.60 -0.13 -0.55
C 1.45 0.63 -0.95
Si 2.72 1.84 -1.54
C 3.83 2.22 -0.10
C 3.67 1.06 -2.93
C 1.82 3.37 -2.11
N -1.28 -0.70 0.79
H -5.41 -0.70 3.00
H -5.67 -2.25 3.81
H -4.33 -1.20 4.31
H -4.57 -2.59 1.58
H -3.50 -3.09 2.89
H 0.35 -2.72 -1.33
H 3.26 2.62 0.74
H 4.58 2.96 -0.38
H 4.35 1.32 0.25
H 3.00 0.79 -3.76
H 4.42 1.74 -3.31
H 4.17 0.15 -2.60
H 1.15 3.14 -2.94
H 2.53 4.12 -2.44
H 1.22 3.79 -1.30

Vibrational wavenumbers, cm⁻¹: 2, 32, 39, 66, 96, 103, 137, 149, 167, 168, 173, 175, 188, 203, 204, 257, 290, 311, 332, 358, 394, 452, 486, 566, 615, 656, 671, 684, 704, 712, 712, 778, 779, 789, 811, 820, 871, 872, 878, 910, 913, 1008, 1035, 1102, 1110, 1143, 1187, 1205, 1292, 1292, 1296, 1299, 1307, 1386, 1414, 1426, 1455, 1460, 1460, 1468, 1469, 1478, 1480, 1495, 1507, 1527, 1554, 1582, 2224, 3032, 3032, 3032, 3054, 3067, 3112, 3115, 3115, 3117, 3122, 3124, 3124, 3136, 3144, 3215
Zero-point energy: 620 kJ/mol
Entropy at 298.15 K (vibrations below 60 cm^-1 counted as 60): 571.5 J/(mol K)
Rotational constants (GHz): 1.247, 0.177, 0.164

**C=C[C@H](CO)N/C=C\Cl, C6H10ClNO**

19
C6H10ClNO
C -1.15 -0.28 2.30
C -1.19 -0.06 0.99
C -0.13 0.66 0.23
C -0.66 1.92 -0.44
O 0.36 2.62 -1.11
N 0.48 -0.16 -0.82
C 1.36 -1.16 -0.43
C 1.55 -2.32 -1.05
Cl 0.63 -2.75 -2.45
H -0.32 0.07 2.90
H -1.94 -0.82 2.81
H -2.03 -0.44 0.40
H 0.67 0.96 0.91
H -1.47 1.65 -1.13
H -1.08 2.59 0.31
H 0.87 1.96 -1.59
H -0.19 -0.49 -1.51
H 1.96 -0.93 0.45
H 2.29 -3.04 -0.75

Vibrational wavenumbers, cm⁻¹: 36, 66, 79, 102, 156, 209, 256, 309, 367, 449, 468, 486, 531, 626, 672, 688, 743, 787, 910, 932, 949, 952, 1015, 1080, 1107, 1122, 1158, 1173, 1228, 1281, 1290, 1321, 1339, 1363, 1384, 1441, 1463, 1480, 1520, 1692, 1701, 2982, 3060, 3113, 3139, 3148, 3193, 3239, 3262, 3524, 3780
Zero-point energy: 409 kJ/mol
Entropy at 298.15 K (vibrations below 60 cm^-1 counted as 60): 425.3 J/(mol K)
Rotational constants (GHz): 1.794, 0.725, 0.586

**C[C@H]([C@H]1[C@H](S)NC[C@@H]1Sc1cnncn1)[C@@H](C#N)B(O)O, C11H16BN5O2S2**

37
C11H16BN5O2S2
C 1.77 -1.02 1.61
C 1.04 -1.31 0.30
C -0.35 -0.68 0.22
C -1.32 -0.99 1.40
S -2.79 -1.97 0.85
N -1.61 0.30 1.97
C -1.61 1.27 0.89
C -0.33 0.86 0.18
S -0.18 1.39 -1.54
C 0.31 3.06 -1.35
C 0.58 3.81 -2.52
N 0.95 5.07 -2.46
N 1.08 5.64 -1.25
C 0.82 4.90 -0.19
N 0.43 3.61 -0.16
C 1.02 -2.84 0.00
C 0.41 -3.60 1.09
N -0.11 -4.18 1.94
B 0.34 -3.17 -1.40
O -0.97 -3.47 -1.57
O 1.15 -3.08 -2.49
H 1.27 -1.49 2.46
H 2.78 -1.42 1.57
H 1.84 0.04 1.81
H 1.62 -0.87 -0.52
H -0.82 -1.03 -0.70
H -0.88 -1.65 2.14
H -3.16 -1.14 -0.13
H -2.45 0.30 2.53
H -2.47 1.17 0.21
H -1.57 2.29 1.26
H 0.53 1.27 0.72
H 0.49 3.38 -3.50
H 0.94 5.39 0.77
H 2.07 -3.16 -0.06
H -1.51 -3.42 -0.77
H 0.67 -3.25 -3.30

Vibrational wavenumbers, cm⁻¹: 24, 30, 38, 51, 63, 79, 88, 105, 121, 134, 149, 157, 176, 201, 212, 232, 259, 295, 323, 330, 351, 358, 365, 401, 408, 442, 473, 494, 505, 524, 570, 577, 604, 632, 663, 666, 682, 712, 777, 788, 789, 814, 841, 858, 898, 915, 946, 963, 973, 984, 985, 1001, 1025, 1034, 1057, 1062, 1090, 1100, 1110, 1130, 1143, 1158, 1168, 1196, 1199, 1222, 1228, 1259, 1272, 1278, 1302, 1323, 1335, 1339, 1343, 1366, 1376, 1383, 1401, 1431, 1446, 1457, 1461, 1502, 1509, 1526, 1539, 1578, 2278, 2685, 2967, 3030, 3041, 3045, 3057, 3111, 3117, 3122, 3128, 3130, 3189, 3206, 3565, 3717, 3849
Zero-point energy: 745 kJ/mol
Entropy at 298.15 K (vibrations below 60 cm^-1 counted as 60): 634.9 J/(mol K)
Rotational constants (GHz): 0.477, 0.149, 0.136